Molecules relaxed and distorted: computed positions (Å); atoms in the order of the SMILES, hydrogens last

# CS(=O)(=O)/C=N\C(=O)CCl

243 meV higher:
C1: at (-0.783, 1.332, -1.778)
S2: at (-0.116, -0.270, -1.474)
O3: at (-1.009, -1.011, -0.665)
O4: at (0.346, -0.861, -2.737)
C5: at (1.363, 0.065, -0.523)
N6: at (1.318, 0.198, 0.733)
C7: at (0.134, 0.139, 1.505)
O8: at (-0.536, 1.151, 1.620)
C9: at (-0.161, -1.070, 2.325)
Cl10: at (0.903, -2.460, 1.956)
H11: at (-0.083, 1.900, -2.290)
H12: at (-1.684, 1.192, -2.357)
H13: at (-1.026, 1.759, -0.791)
H14: at (2.314, 0.152, -1.074)
H15: at (-0.051, -0.810, 3.376)
H16: at (-1.122, -1.364, 2.113)

Relaxed:
C1: at (-0.787, 1.314, -1.766)
S2: at (-0.105, -0.286, -1.488)
O3: at (-0.997, -1.015, -0.633)
O4: at (0.354, -0.831, -2.727)
C5: at (1.367, 0.074, -0.502)
N6: at (1.345, 0.185, 0.749)
C7: at (0.166, 0.167, 1.517)
O8: at (-0.516, 1.153, 1.637)
C9: at (-0.117, -1.082, 2.320)
Cl10: at (0.939, -2.454, 1.961)
H11: at (-0.067, 1.915, -2.314)
H12: at (-1.681, 1.155, -2.366)
H13: at (-1.034, 1.751, -0.801)
H14: at (2.292, 0.154, -1.068)
H15: at (-0.017, -0.836, 3.374)
H16: at (-1.141, -1.368, 2.106)

# N#C[C@@](O)(S)COC(F)(F)F

Relaxed:
N1: at (1.930, 1.861, -2.373)
C2: at (1.252, 1.073, -1.868)
C3: at (0.363, 0.075, -1.230)
O4: at (-0.907, 0.083, -1.817)
S5: at (1.224, -1.523, -1.407)
C6: at (0.182, 0.490, 0.224)
O7: at (-0.545, -0.552, 0.868)
C8: at (-0.857, -0.311, 2.152)
F9: at (0.228, -0.117, 2.907)
F10: at (-1.511, -1.356, 2.615)
F11: at (-1.624, 0.771, 2.292)
H12: at (-0.846, -0.356, -2.672)
H13: at (0.350, -2.177, -0.632)
H14: at (-0.392, 1.417, 0.249)
H15: at (1.154, 0.624, 0.693)

4831 meV higher:
N1: at (1.958, 1.843, -2.390)
C2: at (1.173, 0.970, -1.830)
C3: at (0.282, 0.060, -1.014)
O4: at (-0.874, 0.272, -1.846)
S5: at (1.186, -1.477, -1.398)
C6: at (0.205, 0.596, 0.281)
O7: at (-0.672, -0.514, 1.000)
C8: at (-0.813, -0.242, 2.188)
F9: at (0.173, -0.236, 3.038)
F10: at (-1.562, -1.360, 2.739)
F11: at (-1.519, 0.664, 2.338)
H12: at (-0.938, -0.345, -2.539)
H13: at (0.247, -2.143, -0.578)
H14: at (-0.510, 1.312, 0.075)
H15: at (1.270, 0.481, 0.923)

# N#Cc1ccc(C(=O)CC(=O)Cl)cc1

Relaxed:
N1: at (-4.285, 2.590, -0.812)
C2: at (-3.364, 1.903, -0.670)
C3: at (-2.224, 1.050, -0.490)
C4: at (-1.343, 1.290, 0.563)
C5: at (-0.240, 0.464, 0.735)
C6: at (-0.018, -0.599, -0.139)
C7: at (1.148, -1.519, 0.006)
O8: at (1.230, -2.538, -0.640)
C9: at (2.242, -1.159, 1.006)
C10: at (2.897, 0.169, 0.730)
O11: at (3.024, 1.067, 1.493)
Cl12: at (3.513, 0.280, -0.930)
C13: at (-0.909, -0.836, -1.189)
C14: at (-2.008, -0.016, -1.370)
H15: at (-1.523, 2.115, 1.236)
H16: at (0.435, 0.662, 1.555)
H17: at (1.846, -1.128, 2.021)
H18: at (2.999, -1.937, 0.931)
H19: at (-0.720, -1.667, -1.853)
H20: at (-2.699, -0.189, -2.181)

1394 meV higher:
N1: at (-4.249, 2.614, -0.834)
C2: at (-3.381, 1.905, -0.703)
C3: at (-2.196, 1.087, -0.492)
C4: at (-1.280, 1.233, 0.642)
C5: at (-0.254, 0.501, 0.740)
C6: at (0.003, -0.623, -0.186)
C7: at (1.136, -1.521, 0.062)
O8: at (1.238, -2.527, -0.683)
C9: at (2.255, -1.174, 0.995)
C10: at (2.877, 0.137, 0.756)
O11: at (3.034, 1.057, 1.470)
Cl12: at (3.482, 0.346, -0.860)
C13: at (-0.980, -0.849, -1.146)
C14: at (-2.009, -0.020, -1.345)
H15: at (-1.503, 2.143, 1.175)
H16: at (0.426, 0.733, 1.578)
H17: at (1.828, -1.137, 1.996)
H18: at (2.974, -1.973, 0.995)
H19: at (-0.724, -1.713, -1.872)
H20: at (-2.703, -0.209, -2.248)

# N#CCc1cnn[nH]1

558 meV higher:
N1: at (1.092, 1.006, -2.697)
C2: at (1.203, 0.482, -1.674)
C3: at (1.296, -0.287, -0.379)
C4: at (-0.083, -0.130, 0.308)
C5: at (-0.528, -0.611, 1.512)
N6: at (-1.847, -0.304, 1.644)
N7: at (-2.240, 0.341, 0.584)
N8: at (-1.180, 0.449, -0.227)
H9: at (1.591, -1.191, -0.494)
H10: at (2.000, 0.349, 0.246)
H11: at (0.006, -1.146, 2.275)
H12: at (-1.269, 0.919, -1.114)

Relaxed:
N1: at (1.092, 1.006, -2.697)
C2: at (1.203, 0.482, -1.674)
C3: at (1.255, -0.164, -0.363)
C4: at (-0.083, -0.130, 0.308)
C5: at (-0.528, -0.611, 1.512)
N6: at (-1.847, -0.304, 1.644)
N7: at (-2.240, 0.341, 0.584)
N8: at (-1.180, 0.449, -0.227)
H9: at (1.591, -1.191, -0.494)
H10: at (2.000, 0.349, 0.246)
H11: at (0.006, -1.146, 2.275)
H12: at (-1.269, 0.919, -1.114)